## Conformers (calculated, gas phase, atoms numbered as in the SMILES, hydrogens last, ±0.004 eV)

### CC(=O)Nc1cccc(/C(S)=N\O/C=N/OC(=O)O)c1

| conformer | shape | relative energy (eV) |
| --- | --- | --- |
| 1 | C1-C2-N4-C5 -177°; C2-N4-C5-C6 -179°; C8-C9-C10-S11 49°; C9-C10-S11-H28 -175°; C10-N12-O13-C14 -179°; hydrogen bond O19-H···N15 1.85 Å | 0.000 |
| 2 | C1-C2-N4-C5 -175°; C2-N4-C5-C6 162°; C8-C9-C10-S11 46°; C9-C10-S11-H28 -174°; C10-N12-O13-C14 -173°; hydrogen bond O19-H···N15 1.84 Å | 0.016 |
| 3 | C1-C2-N4-C5 177°; C2-N4-C5-C6 -180°; C8-C9-C10-S11 -132°; C9-C10-S11-H28 -176°; C10-N12-O13-C14 -180° | 0.095 |
| 4 | C1-C2-N4-C5 177°; C2-N4-C5-C6 4°; C8-C9-C10-S11 76°; C9-C10-S11-H28 -176°; C10-N12-O13-C14 90° | 0.128 |
| 5 | C1-C2-N4-C5 177°; C2-N4-C5-C6 2°; C8-C9-C10-S11 -129°; C9-C10-S11-H28 -174°; C10-N12-O13-C14 164° | 0.147 |

### CC(=O)Nc1cccc(C)c1[C@@H](O)c1cnnc2[nH]ncc12

| conformer | shape | relative energy (eV) |
| --- | --- | --- |
| 1 | C1-C2-N4-C5 176°; C2-N4-C5-C6 -118°; C9-C11-C12-O13 87°; C11-C12-O13-H34 54°; C11-C12-C14-C15 -133°; hydrogen bond O13-H···O3 1.81 Å | 0.000 |
| 2 | C1-C2-N4-C5 175°; C2-N4-C5-C6 -114°; C9-C11-C12-O13 89°; C11-C12-O13-H34 49°; C11-C12-C14-C15 51°; hydrogen bond O13-H···O3 1.80 Å | 0.023 |
| 3 | C1-C2-N4-C5 -171°; C2-N4-C5-C6 118°; C9-C11-C12-O13 -70°; C11-C12-O13-H34 -66°; C11-C12-C14-C15 43°; hydrogen bond O13-H···O3 1.95 Å | 0.045 |
| 4 | C1-C2-N4-C5 175°; C2-N4-C5-C6 32°; C9-C11-C12-O13 124°; C11-C12-O13-H34 -58°; C11-C12-C14-C15 -149°; hydrogen bond N4-H···O13 2.06 Å | 0.076 |
| 5 | C1-C2-N4-C5 173°; C2-N4-C5-C6 28°; C9-C11-C12-O13 126°; C11-C12-O13-H34 -53°; C11-C12-C14-C15 39°; hydrogen bond N4-H···O13 2.03 Å | 0.109 |

### CC(=O)Nc1cccc(/C=N/O)c1

| conformer | shape | relative energy (eV) |
| --- | --- | --- |
| 1 | C1-C2-N4-C5 178°; C2-N4-C5-C6 1°; C8-C9-C10-N11 -180°; C10-N11-O12-H22 -180° | 0.000 |
| 2 | C1-C2-N4-C5 -178°; C2-N4-C5-C6 178°; C8-C9-C10-N11 0°; C10-N11-O12-H22 180° | 0.012 |
| 3 | C1-C2-N4-C5 177°; C2-N4-C5-C6 3°; C8-C9-C10-N11 0°; C10-N11-O12-H22 -180° | 0.024 |
| 4 | C1-C2-N4-C5 -178°; C2-N4-C5-C6 179°; C8-C9-C10-N11 180°; C10-N11-O12-H22 180° | 0.040 |
| 5 | C1-C2-N4-C5 0°; C2-N4-C5-C6 180°; C8-C9-C10-N11 180°; C10-N11-O12-H22 180° | 0.154 |

### CC(=O)Nc1cccc(/C=N\O)c1

| conformer | shape | relative energy (eV) |
| --- | --- | --- |
| 1 | C1-C2-N4-C5 -177°; C2-N4-C5-C6 -1°; C8-C9-C10-N11 179°; C10-N11-O12-H22 -180° | 0.000 |
| 2 | C1-C2-N4-C5 -177°; C2-N4-C5-C6 177°; C8-C9-C10-N11 -1°; C10-N11-O12-H22 180° | 0.021 |
| 3 | C1-C2-N4-C5 -177°; C2-N4-C5-C6 -4°; C8-C9-C10-N11 1°; C10-N11-O12-H22 180° | 0.035 |
| 4 | C1-C2-N4-C5 -176°; C2-N4-C5-C6 173°; C8-C9-C10-N11 -180°; C10-N11-O12-H22 180° | 0.059 |

### CC(=O)Nc1cccc(CN)c1S(=O)(=O)CC(C)(C)C

| conformer | shape | relative energy (eV) |
| --- | --- | --- |
| 1 | C1-C2-N4-C5 -177°; C2-N4-C5-C6 19°; C8-C9-C10-N11 -107°; C9-C10-N11-H30 77°; C9-C12-S13-O14 151°; hydrogen bond N4-H···O14 1.79 Å | 0.000 |
| 2 | C1-C2-N4-C5 -180°; C2-N4-C5-C6 -22°; C8-C9-C10-N11 115°; C9-C10-N11-H30 116°; C9-C12-S13-O14 -22°; hydrogen bond N4-H···O15 1.81 Å | 0.003 |
| 3 | C1-C2-N4-C5 179°; C2-N4-C5-C6 33°; C8-C9-C10-N11 103°; C9-C10-N11-H30 81°; C9-C12-S13-O14 136°; hydrogen bond N4-H···O14 1.91 Å; hydrogen bond N11-H···O15 2.23 Å | 0.071 |
| 4 | C1-C2-N4-C5 -175°; C2-N4-C5-C6 25°; C8-C9-C10-N11 0°; C9-C10-N11-H30 77°; C9-C12-S13-O14 141°; hydrogen bond N4-H···O14 1.87 Å | 0.074 |
| 5 | C1-C2-N4-C5 180°; C2-N4-C5-C6 14°; C8-C9-C10-N11 87°; C9-C10-N11-H30 75°; C9-C12-S13-O14 171°; hydrogen bond N4-H···O14 1.77 Å; hydrogen bond N11-H···O15 2.25 Å | 0.075 |

### CC(=O)Nc1cccc(CN[C@@H]2CCCc3nnccc3C2)c1

| conformer | shape | relative energy (eV) |
| --- | --- | --- |
| 1 | C1-C2-N4-C5 -178°; C2-N4-C5-C6 149°; C8-C9-C10-N11 -56°; C9-C10-N11-C12 -91°; C10-N11-C12-C13 -160° | 0.000 |
| 2 | C1-C2-N4-C5 -173°; C2-N4-C5-C6 -4°; C8-C9-C10-N11 86°; C9-C10-N11-C12 55°; C10-N11-C12-C13 -162° | 0.047 |
| 3 | C1-C2-N4-C5 177°; C2-N4-C5-C6 -178°; C8-C9-C10-N11 113°; C9-C10-N11-C12 -70°; C10-N11-C12-C13 -138° | 0.054 |
| 4 | C1-C2-N4-C5 177°; C2-N4-C5-C6 -176°; C8-C9-C10-N11 73°; C9-C10-N11-C12 172°; C10-N11-C12-C13 -156° | 0.070 |
| 5 | C1-C2-N4-C5 -179°; C2-N4-C5-C6 177°; C8-C9-C10-N11 -132°; C9-C10-N11-C12 179°; C10-N11-C12-C13 -156° | 0.088 |